## Bond dissociation enthalpies (calculated, gas phase, 298.15 K, from a machine-learned potential, ±0.02 eV)

### N#Cc1nc(Br)cs1

bond	radicals formed	bond dissociation enthalpy (eV)
C-C	[C]#N + Brc1cs[c]n1	5.529
C-Br	N#Cc1n[c]cs1 + [Br]	3.535
C-H	N#Cc1nc(Br)[c]s1 + [H]	5.215

### C#CCNCC=C

bond	radicals formed	bond dissociation enthalpy (eV)
C-C	[C]#C + [CH2]NCC=C	5.073
C-N	C#C[CH2] + C=CC[NH]	3.103
C-N	C#CC[NH] + [CH2]C=C	3.024
C-C	C#CCN[CH2] + [CH]=C	4.090
C-H	[C]#CCNCC=C + [H]	5.741
C-H	C#C[CH]NCC=C + [H]	3.552
N-H	C#CC[N]CC=C + [H]	4.210
C-H	C#CCN[CH]C=C + [H]	3.446
C-H	C#CCNC[C]=C + [H]	4.735
C-H	[CH]=CCNCC#C + [H]	4.840

### C=Cc1ccc(S)nn1

bond	radicals formed	bond dissociation enthalpy (eV)
C-C	[CH]=C + Sc1cc[c]nn1	4.954
C-S	C=Cc1cc[c]nn1 + [SH]	3.750
C-H	[CH]=Cc1ccc(S)nn1 + [H]	4.802
C-H	C=[C]c1ccc(S)nn1 + [H]	4.597
C-H	C=Cc1[c]cc(S)nn1 + [H]	4.795
C-H	C=Cc1c[c]c(S)nn1 + [H]	4.835
S-H	C=Cc1ccc([S])nn1 + [H]	3.734

### O=C1NCC1C1CC1

bond	radicals formed	bond dissociation enthalpy (eV)
C-C	O=C1[CH]CN1 + [CH]1CC1	4.349
N-H	O=C1[N]CC1C1CC1 + [H]	4.702
C-H	O=C1N[CH]C1C1CC1 + [H]	4.282
C-H	O=C1NC[C]1C1CC1 + [H]	4.100
C-H	O=C1NCC1[C]1CC1 + [H]	4.563
C-H	O=C1NCC1C1[CH]C1 + [H]	4.726